Reaction energies (calculated, isolated molecules, 298.15 K, machine-learned potential, ±3 kJ/mol)

reaction	type	heat of reaction (kJ/mol)
CCOc1cccnn1 + ClCl (chlorine) ⇌ CC(Cl)Oc1cccnn1 + Cl (hydrogen chloride)	chlorination of a saturated carbon	-130
CCOc1cccnn1 + O[N+](=O)[O-] (nitric acid) ⇌ CCOc1cc([N+](=O)[O-])cnn1 + O (water)	nitration of the aromatic ring with nitric acid	-108
CCOc1cccnn1 + ClCl (chlorine) ⇌ ClCCOc1cccnn1 + Cl (hydrogen chloride)	chlorination of a saturated carbon	-113
CCOc1cccnn1 + C (methane) ⇌ CC (ethane) + COc1cccnn1	exchange of groups with methane	24
CCc1cc(Br)[nH]n1 + ClCl (chlorine) ⇌ ClCCc1cc(Br)[nH]n1 + Cl (hydrogen chloride)	chlorination of a saturated carbon	-119
CCc1cc(Br)[nH]n1 + ClCl (chlorine) ⇌ CC(Cl)c1cc(Br)[nH]n1 + Cl (hydrogen chloride)	chlorination of a saturated carbon	-124
CCc1cc(Br)[nH]n1 + ClCl (chlorine) ⇌ CCc1n[nH]c(Br)c1Cl + Cl (hydrogen chloride)	chlorination of the aromatic ring	-110